Calculated conformers (gas phase, atoms numbered as in the SMILES, hydrogens last, machine-learned potential, ±0.1 kcal/mol):

O=[N+]([O-])[C@@]1([C@@H](O)c2ccnnn2)O[C@H]2SCNC[C@@H]21:

| conformer | shape | relative energy (kcal/mol) |
| --- | --- | --- |
| 1 | O1-N2-C4-C5 -69°; N2-C4-C5-O6 -178°; C4-C5-O6-H21 104°; C4-C5-C7-C8 81°; O13 on C14 equatorial; C4 on C19 equatorial; hydrogen bond O6-H···N12 2.00 Å | 0.00 |
| 2 | O1-N2-C4-C5 105°; N2-C4-C5-O6 -67°; C4-C5-O6-H21 122°; C4-C5-C7-C8 60°; O13 on C14 equatorial; C4 on C19 equatorial; hydrogen bond O6-H···N12 1.94 Å | 0.00 |
| 3 | O1-N2-C4-C5 36°; N2-C4-C5-O6 49°; C4-C5-O6-H21 -77°; C4-C5-C7-C8 -93°; O13 on C14 equatorial; C4 on C19 equatorial; hydrogen bond O6-H···O1 2.20 Å | 1.31 |
| 4 | O1-N2-C4-C5 -71°; N2-C4-C5-O6 -65°; C4-C5-O6-H21 124°; C4-C5-C7-C8 60°; hydrogen bond O6-H···N12 1.94 Å | 2.48 |
| 5 | O1-N2-C4-C5 33°; N2-C4-C5-O6 -75°; C4-C5-O6-H21 61°; C4-C5-C7-C8 -167°; O13 on C14 equatorial; C4 on C19 equatorial; hydrogen bond O6-H···O1 2.06 Å | 2.99 |

O=[N+]([O-])[C@@]1([C@@H](O)c2ccnnn2)O[C@H]2SCNC[C@H]21:

| conformer | shape | relative energy (kcal/mol) |
| --- | --- | --- |
| 1 | O1-N2-C4-C5 74°; N2-C4-C5-O6 -77°; C4-C5-O6-H21 107°; C4-C5-C7-C8 64°; hydrogen bond O6-H···N12 2.01 Å | 0.00 |
| 2 | O1-N2-C4-C5 -92°; N2-C4-C5-O6 -76°; C4-C5-O6-H21 116°; C4-C5-C7-C8 60°; hydrogen bond O6-H···N12 1.98 Å | 0.33 |
| 3 | O1-N2-C4-C5 83°; N2-C4-C5-O6 179°; C4-C5-O6-H21 101°; C4-C5-C7-C8 89°; hydrogen bond O6-H···N12 2.03 Å | 0.56 |
| 4 | O1-N2-C4-C5 96°; N2-C4-C5-O6 -180°; C4-C5-O6-H21 102°; C4-C5-C7-C8 86°; hydrogen bond O6-H···N12 2.03 Å; hydrogen bond N17-H···O1 2.26 Å | 0.67 |

O=[N+]([O-])[C@@]1(/C=N/O)CC[C@H](/N=C/c2nncs2)CNC1:

| conformer | shape | relative energy (kcal/mol) |
| --- | --- | --- |
| 1 | O1-N2-C4-C5 -172°; N2-C4-C5-N6 -137°; C5-N6-O7-H22 -179°; C9-C10-N11-C12 127°; N11-C12-C13-N14 -180° | 0.00 |
| 2 | O1-N2-C4-C5 -6°; N2-C4-C5-N6 122°; C5-N6-O7-H22 179°; C9-C10-N11-C12 127°; N11-C12-C13-N14 -179° | 0.02 |
| 3 | O1-N2-C4-C5 -170°; N2-C4-C5-N6 -124°; C5-N6-O7-H22 -178°; C9-C10-N11-C12 111°; N11-C12-C13-N14 179° | 0.38 |
| 4 | O1-N2-C4-C5 -155°; N2-C4-C5-N6 101°; C5-N6-O7-H22 180°; C9-C10-N11-C12 110°; N11-C12-C13-N14 -180° | 2.29 |